Reaction enthalpies from bond strengths, calculated (gas phase, 298.15 K, bond dissociation enthalpies in kJ/mol, ±2 kJ/mol)

CN(C)CNC(=O)CCO + chlorine (ClCl) → CN(C)C(Cl)NC(=O)CCO + hydrogen chloride (Cl); broken C-H in CN(C)CNC(=O)CCO 392, Cl-Cl in chlorine (ClCl) 242; formed C-Cl in CN(C)C(Cl)NC(=O)CCO 341, H-Cl in hydrogen chloride (Cl) 431; ΔH 634 - 772 = -138 kJ/mol

CN(C)CNC(=O)CCl + chlorine (ClCl) → CN(CCl)CNC(=O)CCl + hydrogen chloride (Cl); broken C-H in CN(C)CNC(=O)CCl 387, Cl-Cl in chlorine (ClCl) 242; formed C-Cl in CN(CCl)CNC(=O)CCl 335, H-Cl in hydrogen chloride (Cl) 431; ΔH 629 - 766 = -137 kJ/mol